Bond dissociation enthalpies (calculated, isolated molecules, 298.15 K, some bonds left out, machine-learned potential, ±0.02 eV)

C#CCOC(=O)C(C)N:

bond: radicals formed | bond dissociation enthalpy (eV)
- C-C: [C]#C + [CH2]OC(=O)C(C)N | 5.251
- C-O: C#CC[O] + CC(N)[C]=O | 4.303
- C-C: C#CCO[C]=O + C[CH]N | 3.768
- C-C: C#CCOC(=O)[CH]N + methyl radical ([CH3]) | 3.088
- C-N: C#CCOC(=O)[CH]C + amino radical ([NH2]) | 3.456
- C-H: [C]#CCOC(=O)C(C)N + hydrogen atom ([H]) | 5.792
- C-H: C#C[CH]OC(=O)C(C)N + hydrogen atom ([H]) | 3.792
- C-H: C#CCOC(=O)[C](C)N + hydrogen atom ([H]) | 3.411
- C-H: C#CCOC(=O)C([CH2])N + hydrogen atom ([H]) | 4.442
- N-H: C#CCOC(=O)C(C)[NH] + hydrogen atom ([H]) | 4.394

O=C1C=C(B(O)O)C(=O)O1:

- C-B: O=C1[C]=CC(=O)O1 + O[B]O | 5.594
- B-O: O=C1C=C([B]O)C(=O)O1 + hydroxyl radical ([OH]) | 6.445
- C-H: O=C1[C]=C(B(O)O)C(=O)O1 + hydrogen atom ([H]) | 5.151
- O-H: [O]B(O)C1=CC(=O)OC1=O + hydrogen atom ([H]) | 5.171

Cc1ccccc1C(C)C:

- C-C: methyl radical ([CH3]) + CC(C)c1[c]cccc1 | 4.386
- C-C: Cc1[c]cccc1 + isopropyl radical (C[CH]C) | 4.299
- C-C: C[CH]c1ccccc1C + methyl radical ([CH3]) | 3.266
- C-H: [CH2]c1ccccc1C(C)C + hydrogen atom ([H]) | 3.913
- C-H: Cc1[c]cccc1C(C)C + hydrogen atom ([H]) | 4.858
- C-H: Cc1c[c]ccc1C(C)C + hydrogen atom ([H]) | 4.887
- C-H: Cc1cc[c]cc1C(C)C + hydrogen atom ([H]) | 4.883
- C-H: Cc1ccc[c]c1C(C)C + hydrogen atom ([H]) | 4.834
- C-H: C[C](C)c1ccccc1C + hydrogen atom ([H]) | 3.923
- C-H: [CH2]C(C)c1ccccc1C + hydrogen atom ([H]) | 4.383

C=Cc1nc(-c2ccccc2)cs1:

- C-C: vinyl radical ([CH]=C) + [c]1nc(-c2ccccc2)cs1 | 5.073
- C-C: C=Cc1n[c]cs1 + phenyl radical ([c]1ccccc1) | 5.266
- C-H: [CH]=Cc1nc(-c2ccccc2)cs1 + hydrogen atom ([H]) | 4.838
- C-H: C=[C]c1nc(-c2ccccc2)cs1 + hydrogen atom ([H]) | 4.526
- C-H: C=Cc1nc(-c2[c]cccc2)cs1 + hydrogen atom ([H]) | 4.853
- C-H: C=Cc1nc(-c2c[c]ccc2)cs1 + hydrogen atom ([H]) | 4.882
- C-H: C=Cc1nc(-c2cc[c]cc2)cs1 + hydrogen atom ([H]) | 4.897
- C-H: C=Cc1nc(-c2ccccc2)[c]s1 + hydrogen atom ([H]) | 5.101

COCN=C=O:

- C-O: methyl radical ([CH3]) + [O]CN=C=O | 3.626
- C-O: methoxy radical (C[O]) + [CH2]N=C=O | 3.557
- C-N: [CH2]OC + [N]=C=O | 3.935
- C-H: [CH2]OCN=C=O + hydrogen atom ([H]) | 4.223
- C-H: CO[CH]N=C=O + hydrogen atom ([H]) | 3.990

CCc1cccc2cc(C(F)(F)F)[nH]c12:

- C-C: methyl radical ([CH3]) + [CH2]c1cccc2cc(C(F)(F)F)[nH]c12 | 3.328
- C-C: ethyl radical ([CH2]C) + FC(F)(F)c1cc2ccc[c]c2[nH]1 | 4.512
- C-C: CCc1cccc2c[c][nH]c12 + F[C](F)F | 5.043
- C-F: CCc1cccc2cc([C](F)F)[nH]c12 + fluorine atom ([F]) | 5.135
- C-H: [CH2]Cc1cccc2cc(C(F)(F)F)[nH]c12 + hydrogen atom ([H]) | 4.372
- C-H: C[CH]c1cccc2cc(C(F)(F)F)[nH]c12 + hydrogen atom ([H]) | 3.761
- C-H: CCc1[c]ccc2cc(C(F)(F)F)[nH]c12 + hydrogen atom ([H]) | 4.900
- C-H: CCc1c[c]cc2cc(C(F)(F)F)[nH]c12 + hydrogen atom ([H]) | 4.906
- C-H: CCc1cc[c]c2cc(C(F)(F)F)[nH]c12 + hydrogen atom ([H]) | 4.928
- C-H: CCc1cccc2[c]c(C(F)(F)F)[nH]c12 + hydrogen atom ([H]) | 5.240
- N-H: CCc1cccc2c1[N]C(C(F)(F)F)=C2 + hydrogen atom ([H]) | 3.987